## Bond lengths and angles (computed, gas phase, atoms numbered as in the SMILES, hydrogens last)

### C=CC(C=C)O/C=C/c1ccncc1

{"bond": "C1=C2", "length_angstrom": 1.330}
{"bond": "C2-C3", "length_angstrom": 1.499}
{"bond": "C3-C4", "length_angstrom": 1.505}
{"bond": "C4=C5", "length_angstrom": 1.330}
{"bond": "C3-O6", "length_angstrom": 1.427}
{"bond": "O6-C7", "length_angstrom": 1.350}
{"bond": "C7=C8", "length_angstrom": 1.340}
{"bond": "C8-C9", "length_angstrom": 1.463}
{"bond": "C9:C10", "length_angstrom": 1.398}
{"bond": "C10:C11", "length_angstrom": 1.387}
{"bond": "C11:N12", "length_angstrom": 1.337}
{"bond": "N12:C13", "length_angstrom": 1.335}
{"bond": "C13:C14", "length_angstrom": 1.388}
{"bond": "C14:C9", "length_angstrom": 1.396}

{"angle": "C1-C2-C3", "value_degrees": 123.3}
{"angle": "C2-C3-C4", "value_degrees": 110.3}
{"angle": "C2-C3-O6", "value_degrees": 106.5}
{"angle": "C4-C3-O6", "value_degrees": 112.3}
{"angle": "C3-C4-C5", "value_degrees": 124.8}
{"angle": "C3-O6-C7", "value_degrees": 117.8}
{"angle": "O6-C7-C8", "value_degrees": 127.9}
{"angle": "C7-C8-C9", "value_degrees": 123.1}
{"angle": "C8-C9-C10", "value_degrees": 124.0}
{"angle": "C8-C9-C14", "value_degrees": 119.6}
{"angle": "C10-C9-C14", "value_degrees": 116.4}
{"angle": "C9-C10-C11", "value_degrees": 119.4}
{"angle": "C10-C11-N12", "value_degrees": 124.3}
{"angle": "C11-N12-C13", "value_degrees": 116.1}

### C=CC(C=C)O/C=C\c1ccncc1

{"bond": "C1=C2", "length_angstrom": 1.330}
{"bond": "C2-C3", "length_angstrom": 1.499}
{"bond": "C3-C4", "length_angstrom": 1.501}
{"bond": "C4=C5", "length_angstrom": 1.331}
{"bond": "C3-O6", "length_angstrom": 1.430}
{"bond": "O6-C7", "length_angstrom": 1.353}
{"bond": "C7=C8", "length_angstrom": 1.340}
{"bond": "C8-C9", "length_angstrom": 1.459}
{"bond": "C9:C10", "length_angstrom": 1.399}
{"bond": "C10:C11", "length_angstrom": 1.386}
{"bond": "C11:N12", "length_angstrom": 1.336}
{"bond": "N12:C13", "length_angstrom": 1.336}
{"bond": "C13:C14", "length_angstrom": 1.388}
{"bond": "C14:C9", "length_angstrom": 1.399}

{"angle": "C1-C2-C3", "value_degrees": 125.2}
{"angle": "C2-C3-C4", "value_degrees": 111.2}
{"angle": "C2-C3-O6", "value_degrees": 108.3}
{"angle": "C4-C3-O6", "value_degrees": 110.4}
{"angle": "C3-C4-C5", "value_degrees": 123.3}
{"angle": "C3-O6-C7", "value_degrees": 114.7}
{"angle": "O6-C7-C8", "value_degrees": 123.7}
{"angle": "C7-C8-C9", "value_degrees": 128.5}
{"angle": "C8-C9-C10", "value_degrees": 118.9}
{"angle": "C8-C9-C14", "value_degrees": 124.7}
{"angle": "C10-C9-C14", "value_degrees": 116.4}
{"angle": "C9-C10-C11", "value_degrees": 119.9}
{"angle": "C10-C11-N12", "value_degrees": 123.9}
{"angle": "C11-N12-C13", "value_degrees": 116.1}

### C=C[C@@H](C=O)O/C=C/C(C)(C)C

{"bond": "C1=C2", "length_angstrom": 1.330}
{"bond": "C2-C3", "length_angstrom": 1.499}
{"bond": "C3-C4", "length_angstrom": 1.524}
{"bond": "C4=O5", "length_angstrom": 1.204}
{"bond": "C3-O6", "length_angstrom": 1.408}
{"bond": "O6-C7", "length_angstrom": 1.367}
{"bond": "C7=C8", "length_angstrom": 1.334}
{"bond": "C8-C9", "length_angstrom": 1.509}
{"bond": "C9-C10", "length_angstrom": 1.531}
{"bond": "C9-C11", "length_angstrom": 1.525}
{"bond": "C9-C12", "length_angstrom": 1.532}

{"angle": "C1-C2-C3", "value_degrees": 124.5}
{"angle": "C2-C3-C4", "value_degrees": 107.6}
{"angle": "C2-C3-O6", "value_degrees": 109.5}
{"angle": "C4-C3-O6", "value_degrees": 110.0}
{"angle": "C3-C4-O5", "value_degrees": 123.4}
{"angle": "C3-O6-C7", "value_degrees": 115.9}
{"angle": "O6-C7-C8", "value_degrees": 127.6}
{"angle": "C7-C8-C9", "value_degrees": 124.8}
{"angle": "C8-C9-C10", "value_degrees": 108.3}
{"angle": "C8-C9-C11", "value_degrees": 112.7}
{"angle": "C8-C9-C12", "value_degrees": 108.4}
{"angle": "C10-C9-C11", "value_degrees": 109.2}
{"angle": "C10-C9-C12", "value_degrees": 108.9}
{"angle": "C11-C9-C12", "value_degrees": 109.2}